Geometry (computed, isolated molecules, Å, at the energy minimum)

c1nc2c([nH]1)CC[C@@H]1CCCC[C@@H]21, C11H16N2

29
c1nc2c([nH]1)CC[C@@H]1CCCC[C@@H]21
C 0.0930 0.4747 0.5242
H 3.3891 0.6995 1.5256
H -1.6471 -1.0844 -2.3222
H 2.9601 -1.1776 -0.0071
C -2.0021 -0.7980 -1.3278
C -1.8111 0.6615 -1.1056
H -1.7450 -1.5090 0.6941
C -0.8859 1.2500 -0.2922
H 1.1690 -2.8088 0.4111
C -1.9838 2.8563 -1.1684
H 0.6239 -1.9058 1.8168
C 0.1868 -0.9451 -0.0521
H -0.2914 0.3894 1.5503
C 1.0862 -1.8029 0.8291
H 2.0018 0.2578 2.5046
H -2.3557 3.8262 -1.4491
C 2.3909 0.2612 1.4818
H 1.3896 2.1265 0.9967
H -1.1154 -2.6015 -0.5316
C 2.4712 -1.1755 0.9718
C 1.4752 1.1122 0.6078
N -2.5130 1.7033 -1.6683
C -1.2024 -1.5492 -0.2549
N -1.0004 2.6248 -0.3329
H 1.8908 1.1929 -0.4016
H -3.2710 1.6332 -2.3213
H 0.6625 -0.8594 -1.0391
H 3.0923 -1.7790 1.6358
H -3.0578 -1.0731 -1.2754

Rotational constants (GHz): 1.573, 0.630, 0.469

COc1ccc2nc(C(F)(F)F)ncc2c1, C10H7F3N2O

23
COc1ccc2nc(C(F)(F)F)ncc2c1
C -2.1112 0.7358 0.6227
C -1.4992 -0.3245 1.2258
C -1.6216 3.2150 -1.9842
C 1.7046 -0.4672 -0.6112
N 2.2929 -1.4867 -0.0324
H 0.2855 1.6101 -1.6565
C 1.5861 -2.0866 0.9539
H 2.2492 0.0309 -1.4059
H -3.0959 1.0629 0.9242
H -1.9730 -0.8760 2.0244
F 3.4663 -2.8653 2.1240
H -2.3495 3.9713 -2.2549
C 2.3056 -3.2597 1.5934
F 2.5798 -4.1960 0.6807
C 0.4189 -0.0123 -0.2406
N 0.3995 -1.7822 1.4016
H -0.6968 3.6947 -1.6604
O -2.2039 2.4729 -0.9268
C -1.4745 1.4505 -0.4281
C -0.2226 1.0864 -0.8608
H -1.4206 2.5747 -2.8442
F 1.5891 -3.8249 2.5545
C -0.2086 -0.7239 0.8009

Rotational constants (GHz): 1.698, 0.246, 0.224